# Conformers (computed, gas phase, atoms numbered as in the SMILES, hydrogens last, machine-learned potential, ±0.1 kcal/mol)

## OB(O)COC(=S)COc1ccccc1

conformer	shape	relative energy (kcal/mol)
1	H16-O1-B2-O3 -174°; O1-B2-O3-H17 3°; O1-B2-C4-O5 -12°; B2-C4-O5-C6 -70°; C4-O5-C6-S7 2°	0.00
2	H16-O1-B2-O3 3°; O1-B2-O3-H17 -175°; O1-B2-C4-O5 174°; B2-C4-O5-C6 -72°; C4-O5-C6-S7 2°	0.00
3	H16-O1-B2-O3 -180°; O1-B2-O3-H17 0°; O1-B2-C4-O5 -4°; B2-C4-O5-C6 173°; C4-O5-C6-S7 3°	0.58
4	H16-O1-B2-O3 -180°; O1-B2-O3-H17 -180°; O1-B2-C4-O5 -179°; B2-C4-O5-C6 -179°; C4-O5-C6-S7 -2°	3.35

## OCC(=S)OCC(F)F

conformer	shape	relative energy (kcal/mol)
1	H10-O1-C2-C3 11°; O1-C2-C3-S4 -7°; C2-C3-O5-C6 178°; C3-O5-C6-C7 -179°; O5-C6-C7-F8 -175°	0.00
2	H10-O1-C2-C3 -9°; O1-C2-C3-S4 5°; C2-C3-O5-C6 -178°; C3-O5-C6-C7 -85°; O5-C6-C7-F8 -62°	0.27
3	H10-O1-C2-C3 -49°; O1-C2-C3-S4 -145°; C2-C3-O5-C6 180°; C3-O5-C6-C7 179°; O5-C6-C7-F8 -66°	2.64
4	H10-O1-C2-C3 52°; O1-C2-C3-S4 145°; C2-C3-O5-C6 -178°; C3-O5-C6-C7 -86°; O5-C6-C7-F8 -63°	2.69

## OCC(=S)OCC1CC1

conformer	shape	relative energy (kcal/mol)
1	H10-O1-C2-C3 0°; O1-C2-C3-S4 1°; C2-C3-O5-C6 -179°; C3-O5-C6-C7 -176°; O5-C6-C7-C8 152°	0.00
2	H10-O1-C2-C3 -1°; O1-C2-C3-S4 1°; C2-C3-O5-C6 -179°; C3-O5-C6-C7 82°; O5-C6-C7-C8 146°	0.33
3	H10-O1-C2-C3 -6°; O1-C2-C3-S4 3°; C2-C3-O5-C6 179°; C3-O5-C6-C7 -101°; O5-C6-C7-C8 156°	0.87
4	H10-O1-C2-C3 -4°; O1-C2-C3-S4 3°; C2-C3-O5-C6 -179°; C3-O5-C6-C7 -180°; O5-C6-C7-C8 37°	1.11
5	H10-O1-C2-C3 43°; O1-C2-C3-S4 157°; C2-C3-O5-C6 -177°; C3-O5-C6-C7 84°; O5-C6-C7-C8 145°	2.96

## OCC(=S)OCCCl

conformer	shape	relative energy (kcal/mol)
1	H9-O1-C2-C3 -10°; O1-C2-C3-S4 7°; C2-C3-O5-C6 -177°; C3-O5-C6-C7 178°; O5-C6-C7-Cl8 -67°	0.00
2	H9-O1-C2-C3 1°; O1-C2-C3-S4 1°; C2-C3-O5-C6 -179°; C3-O5-C6-C7 -179°; O5-C6-C7-Cl8 -179°	0.17
3	H9-O1-C2-C3 7°; O1-C2-C3-S4 -4°; C2-C3-O5-C6 178°; C3-O5-C6-C7 86°; O5-C6-C7-Cl8 176°	0.24
4	H9-O1-C2-C3 -1°; O1-C2-C3-S4 0°; C2-C3-O5-C6 179°; C3-O5-C6-C7 -83°; O5-C6-C7-Cl8 -62°	0.25

## OCC(=S)OCc1cccs1

conformer	shape	relative energy (kcal/mol)
1	H12-O1-C2-C3 -11°; O1-C2-C3-S4 8°; C2-C3-O5-C6 -177°; C3-O5-C6-C7 91°; O5-C6-C7-C8 100°	0.00
2	H12-O1-C2-C3 7°; O1-C2-C3-S4 -6°; C2-C3-O5-C6 176°; C3-O5-C6-C7 -86°; O5-C6-C7-C8 106°	0.07
3	H12-O1-C2-C3 -4°; O1-C2-C3-S4 3°; C2-C3-O5-C6 -179°; C3-O5-C6-C7 -178°; O5-C6-C7-C8 102°	0.12

## OCCC(=S)OC[C@@H]1CO1

conformer	shape	relative energy (kcal/mol)
1	H11-O1-C2-C3 45°; O1-C2-C3-C4 -74°; C2-C3-C4-S5 77°; C3-C4-O6-C7 177°; C4-O6-C7-C8 -80°	0.00
2	H11-O1-C2-C3 -47°; O1-C2-C3-C4 73°; C2-C3-C4-S5 110°; C3-C4-O6-C7 179°; C4-O6-C7-C8 -83°	0.45
3	H11-O1-C2-C3 -178°; O1-C2-C3-C4 -178°; C2-C3-C4-S5 -96°; C3-C4-O6-C7 -178°; C4-O6-C7-C8 180°	0.83
4	H11-O1-C2-C3 72°; O1-C2-C3-C4 178°; C2-C3-C4-S5 95°; C3-C4-O6-C7 177°; C4-O6-C7-C8 -178°	1.07
5	H11-O1-C2-C3 -179°; O1-C2-C3-C4 -178°; C2-C3-C4-S5 -106°; C3-C4-O6-C7 -176°; C4-O6-C7-C8 175°	1.10